Electron affinities of radicals, computed (gas phase, 298.15 K, ±0.5 kcal/mol):

radical	anion	electron affinity (kcal/mol)
CC(C=O)C[NH]	CC(C=O)C[NH-]	27.5
[CH2]C(=O)N1CCC(C2CC2)CC1	[CH2-]C(=O)N1CCC(C2CC2)CC1	37.6
C[C](C=O)CN	C[C-](C=O)CN	41.0
C#CC1[CH]C(=O)N(C(N)=O)C1	C#CC1[CH-]C(=O)N(C(N)=O)C1	55.4
[CH2]C(=O)OCCCCOS(C)(=O)=O	[CH2-]C(=O)OCCCCOS(C)(=O)=O	56.9
CCOc1cnnc(C#N)c1S(=O)(=O)[C]1CCCCCCC1	CCOc1cnnc(C#N)c1S(=O)(=O)[C-]1CCCCCCC1	56.9
[CH2]S(=O)(=O)OCCCCOC(C)=O	[CH2-]S(=O)(=O)OCCCCOC(C)=O	58.5
N#Cc1cc(C[O])[nH]n1	N#Cc1cc(C[O-])[nH]n1	71.8
C#CC1CC(=O)N(C([NH])=O)C1	C#CC1CC(=O)N(C([NH-])=O)C1	72.5
[C]#CC1CC(=O)N(C(N)=O)C1	[C-]#CC1CC(=O)N(C(N)=O)C1	79.2
N#CC1=N[N]C(CO)=C1	N#Cc1cc(CO)[n-]n1	92.5